Relaxed molecules: computed positions (Å); atoms in no particular order

| atom | x (Å) | y (Å) | z (Å) |
| --- | --- | --- | --- |
| C1 | 1.082 | 2.132 | 0.411 |
| C2 | 0.565 | -2.055 | 0.478 |
| C3 | -1.337 | 1.678 | -0.132 |
| O4 | -0.999 | 1.597 | -1.499 |
| H5 | 2.038 | 4.026 | 0.721 |
| H6 | -2.818 | 0.805 | -2.100 |
| C7 | -0.353 | 2.602 | 0.550 |
| H8 | -0.428 | 3.601 | 0.116 |
| H9 | 1.343 | 2.044 | -0.640 |
| C10 | 0.575 | -2.652 | -0.783 |
| H11 | -0.647 | -1.543 | 2.169 |
| H12 | -2.679 | -3.578 | -1.006 |
| H13 | -1.553 | -0.387 | -1.720 |
| O14 | 1.122 | 0.802 | 0.984 |
| H15 | 3.080 | 2.632 | 1.020 |
| O16 | 2.837 | 0.245 | -0.369 |
| C17 | -0.588 | -3.198 | -1.315 |
| C18 | 2.070 | 3.018 | 1.135 |
| C19 | -1.745 | 0.598 | -2.157 |
| H20 | -2.359 | 2.057 | -0.018 |
| C21 | 1.823 | -1.435 | 1.032 |
| H22 | -1.294 | 0.681 | 0.321 |
| H23 | -1.437 | 0.597 | -3.198 |
| H24 | 1.825 | 3.070 | 2.195 |
| C25 | -1.776 | -3.152 | -0.593 |
| C26 | 2.016 | -0.049 | 0.462 |
| H27 | -0.610 | 2.679 | 1.610 |
| H28 | 2.697 | -2.023 | 0.763 |
| C29 | -1.795 | -2.556 | 0.663 |
| H30 | 1.497 | -2.685 | -1.348 |
| C31 | -0.630 | -2.010 | 1.194 |
| H32 | -2.714 | -2.517 | 1.230 |
| H33 | -0.564 | -3.661 | -2.292 |
| H34 | 1.757 | -1.362 | 2.117 |

SMILES: COCC[C@@H](C)OC(=O)Cc1ccccc1

| atom | x (Å) | y (Å) | z (Å) |
| --- | --- | --- | --- |
| C1 | -1.975 | -1.662 | -3.125 |
| C2 | -1.119 | 0.952 | 2.708 |
| C3 | -0.308 | -1.158 | -1.392 |
| H4 | 3.186 | 0.423 | 1.153 |
| H5 | 1.676 | -1.826 | -1.472 |
| C6 | -0.558 | 2.519 | 0.971 |
| O7 | 3.438 | -0.027 | -0.791 |
| C8 | 2.795 | -0.040 | 0.229 |
| C9 | 0.315 | 1.592 | 0.416 |
| H10 | -1.962 | 2.920 | 2.547 |
| C11 | -0.733 | -1.770 | -2.639 |
| H12 | -2.258 | -2.127 | -4.057 |
| H13 | 0.863 | 1.836 | -0.484 |
| H14 | -0.679 | 3.488 | 0.507 |
| H15 | -1.052 | -0.586 | -0.848 |
| C16 | 0.480 | 0.336 | 1.003 |
| H17 | 0.013 | -2.335 | -3.187 |
| H18 | -1.677 | 0.697 | 3.598 |
| H19 | -2.733 | -1.101 | -2.595 |
| H20 | 1.570 | -1.475 | 1.109 |
| C21 | -0.241 | 0.027 | 2.152 |
| H22 | -0.120 | -0.947 | 2.610 |
| C23 | 1.420 | -0.668 | 0.378 |
| C24 | -1.279 | 2.199 | 2.118 |
| C25 | 0.937 | -1.266 | -0.911 |

SMILES: C=C/C=C/[C@@H](C=O)c1ccccc1

| atom | x (Å) | y (Å) | z (Å) |
| --- | --- | --- | --- |
| C1 | -1.661 | 2.637 | 1.111 |
| O2 | -0.458 | 2.005 | 1.189 |
| H3 | 2.337 | -0.626 | 1.042 |
| C4 | -1.349 | 1.534 | -0.797 |
| C5 | 1.310 | -0.257 | 1.120 |
| H6 | -3.208 | 2.753 | -0.409 |
| H7 | 0.210 | -2.141 | -2.134 |
| H8 | 1.257 | 0.359 | 2.016 |
| H9 | -0.933 | -1.189 | -1.190 |
| C10 | -0.278 | 1.333 | 0.015 |
| C11 | 0.110 | -1.501 | -1.256 |
| H12 | -0.676 | -1.083 | 1.340 |
| H13 | 1.434 | -2.737 | -0.092 |
| H14 | 2.057 | -0.629 | -1.527 |
| H15 | -1.947 | 3.212 | 1.971 |
| H16 | -1.486 | 1.126 | -1.781 |
| C17 | -2.253 | 2.386 | -0.079 |
| H18 | 0.766 | 0.301 | -2.256 |
| H19 | 1.807 | 1.340 | -0.216 |
| C20 | 1.013 | 0.593 | -0.122 |
| F21 | -0.459 | -3.357 | 0.097 |
| C22 | 0.351 | -1.440 | 1.233 |
| C23 | 1.030 | -0.286 | -1.375 |
| H24 | 0.586 | -2.043 | 2.110 |
| C25 | 0.437 | -2.293 | -0.011 |

SMILES: F[C@H]1CC[C@@H](c2ccco2)CC1

| atom | x (Å) | y (Å) | z (Å) |
| --- | --- | --- | --- |
| H1 | -0.196 | 0.417 | -2.829 |
| H2 | -0.111 | -2.772 | 2.693 |
| C3 | 0.949 | -2.617 | 2.577 |
| C4 | -0.405 | 1.239 | -2.144 |
| H5 | 0.863 | -0.730 | 3.712 |
| N6 | -1.196 | 2.986 | -5.018 |
| H7 | -1.384 | 0.074 | 1.235 |
| H8 | 1.556 | -3.507 | 2.523 |
| H9 | 1.356 | -0.274 | -0.750 |
| C10 | -1.613 | 2.040 | -2.614 |
| C11 | 0.450 | -0.109 | -0.190 |
| H12 | 2.546 | -1.432 | 3.559 |
| H13 | -2.505 | 1.414 | -2.620 |
| O14 | -0.773 | -0.485 | 1.785 |
| H15 | 2.254 | -1.593 | 1.091 |
| C16 | 0.320 | -0.654 | 1.056 |
| C17 | -0.612 | 0.671 | -0.758 |
| C18 | -1.397 | 2.574 | -3.957 |
| C19 | 1.364 | -1.465 | 1.687 |
| O20 | -1.676 | 0.889 | -0.159 |
| H21 | -1.813 | 2.864 | -1.932 |
| H22 | 0.491 | 1.863 | -2.134 |
| C23 | 1.535 | -1.392 | 3.188 |

SMILES: N#CCCC(=O)/C=C(\O)C1CC1